## Vibrations of CCO[C@@H]1COC[C@@H]2CO[C@@H](Cl)C[C@@]21[C@H](O)c1nnc[nH]1, C13H20ClN3O4, computed (isolated molecules, harmonic)

Frequencies (harmonic, cm-1): 45, 56, 62, 68, 84, 97, 112, 134, 145, 181, 198, 215, 226, 251, 266, 280, 300, 334, 358, 373, 394, 420, 437, 470, 474, 512, 527, 563, 581, 600, 653, 665, 688, 706, 727, 766, 802, 812, 815, 844, 871, 895, 914, 938, 943, 962, 974, 993, 1019, 1027, 1038, 1047, 1069, 1084, 1096, 1100, 1113, 1124, 1131, 1139, 1162, 1174, 1189, 1202, 1222, 1235, 1266, 1281, 1284, 1304, 1312, 1328, 1334, 1337, 1363, 1367, 1377, 1382, 1385, 1395, 1406, 1408, 1412, 1422, 1429, 1433, 1442, 1465, 1470, 1498, 1503, 1506, 1516, 1519, 1523, 1529, 1562, 2996, 2996, 3040, 3040, 3042, 3061, 3074, 3080, 3092, 3096, 3101, 3106, 3115, 3121, 3130, 3141, 3146, 3279, 3660, 3682
Zero-point energy: 901.1 kJ/mol
Entropy at 298.15 K (vibrations below 60 cm^-1 counted as 60): 589.9 J/(mol K)
Rotational constants (GHz): 0.406, 0.254, 0.216